Computed isomers of C6H13NO (gas phase, 298.15 K, machine-learned potential, ±0.016 eV)

{"isomer": "CON1CC[C@@H](C)C1", "enthalpy_above_the_lowest_of_these_ev": 2.749}
{"isomer": "C/[N+]([O-])=C/C(C)(C)C", "enthalpy_above_the_lowest_of_these_ev": 2.624}
{"isomer": "C=CCOCN(C)C", "enthalpy_above_the_lowest_of_these_ev": 2.361}
{"isomer": "NC[C@@H]1C[C@H]1CCO", "enthalpy_above_the_lowest_of_these_ev": 1.792}
{"isomer": "CN(C)[C@@H]1CCCO1", "enthalpy_above_the_lowest_of_these_ev": 1.508}
{"isomer": "C=CC[C@@H](O)CCN", "enthalpy_above_the_lowest_of_these_ev": 1.503}
{"isomer": "CO[C@@H]1CCCNC1", "enthalpy_above_the_lowest_of_these_ev": 1.411}
{"isomer": "C[C@@H]1CN(C)CCO1", "enthalpy_above_the_lowest_of_these_ev": 1.361}
{"isomer": "CC(C)C/C=N/CO", "enthalpy_above_the_lowest_of_these_ev": 1.324}
{"isomer": "CCC/N=C(\\C)OC", "enthalpy_above_the_lowest_of_these_ev": 1.230}
{"isomer": "CCC/C(O)=C/CN", "enthalpy_above_the_lowest_of_these_ev": 1.111}
{"isomer": "CCC[C@@H](C)C(N)=O", "enthalpy_above_the_lowest_of_these_ev": 0.000}